**Tautomeric equilibria (calculated, gas phase, 298.15 K, from a machine-learned potential, ±0.018 eV)**

tautomer A: tautomer B | ΔH (A to B) (eV) | ΔG (A to B) (eV) | B at equilibrium (%)
CC(C)CC(N)C=C(N)O: CC(C)CC(N)CC(N)=O | -0.877 | -0.877 | >99
CC(C)CC(N)CC(=N)O: CC(C)CC(N)CC(N)=O | -0.598 | -0.586 | >99
CC(C)CC(N)C=[N+]([O-])O: CC(C)CC(N)C[N+](=O)[O-] | -0.536 | -0.526 | >99
CCC(N)CC(=N)O: CCC(N)CC(N)=O | -0.592 | -0.589 | >99
CCC(N)C=C(N)O: CCC(N)CC(N)=O | -0.886 | -0.886 | >99
CCC(N)CN=C(C)O: CCC(N)CNC(C)=O | -0.521 | -0.565 | >99
C=C(O)NCC(N)CC: CCC(N)CNC(C)=O | -1.080 | -1.143 | >99
C=C(O)OCC(N)CC: CCC(N)COC(C)=O | -1.138 | -1.176 | >99
CCC(N)C=[N+]([O-])O: CCC(N)C[N+](=O)[O-] | -0.525 | -0.520 | >99